## Calculated enthalpies of isomers (isolated molecules, 298.15 K, ±0.2 kcal/mol)

### C7H11BrO

isomer,relative enthalpy (kcal/mol)
OC[C@@H]1CCC=C[C@@H]1Br,0.0
OC[C@@H]1C=CCC[C@H]1Br,0.6

### C6H8F4O

isomer,relative enthalpy (kcal/mol)
F[C@@H]1CC[C@@H](OC(F)(F)F)C1,0.0
F[C@@H]1CC[C@H](OC(F)(F)F)C1,1.2

### C9H9FO2

isomer,relative enthalpy (kcal/mol)
OC(O)/C=C/c1ccc(F)cc1,0.0
OC(O)/C=C\c1ccc(F)cc1,1.7